Computed positions (Å) and forces (eV/Å, ±0.009), a distorted molecule. Atoms in the order of the SMILES, hydrogens last

C#CN1C[C@@H]1C

Energy above the relaxed shape: 1.355 eV

13
positions, forces
C 2.167 -0.438 1.155 11.456 -3.836 0.961
C 1.059 -0.207 1.151 -10.927 4.319 -0.651
N -0.256 0.364 1.113 3.293 -2.283 3.108
C -1.179 -0.617 0.553 -2.873 0.773 1.318
C -0.880 0.646 -0.099 4.503 -4.265 -3.877
C -0.025 0.529 -1.353 0.866 2.173 -0.624
H 3.191 -0.913 1.340 -2.236 1.294 -0.598
H -2.134 -0.679 1.077 0.330 -0.149 0.032
H -0.826 -1.529 0.181 0.712 -0.885 -0.614
H -1.463 1.413 -0.057 -3.714 4.369 0.242
H 0.657 -0.328 -1.378 -0.670 -0.059 0.017
H 0.681 1.415 -1.447 -0.708 -0.788 0.463
H -0.620 0.659 -2.266 -0.033 -0.661 0.221